**Isomers, computed (isolated molecules, 298.15 K)**

**C11H7F3N4O3S2 (±0.04 eV)**

isomer: relative enthalpy (eV)
O=S(=O)(Nc1c(OC(F)(F)F)sc2ncncc12)c1ccc[nH]1: 0.234
NC(=O)n1cnc2c1S[C@@H](Oc1cnccc1OC(F)(F)F)S2: 0.000

**C10H10ClNO2 (±0.01 eV)**

N[C@@H](O)/C=C/C(=O)c1ccc(Cl)cc1: 0.046
N[C@@H](O)/C=C\C(=O)c1ccc(Cl)cc1: 0.000

**C7H12N2O3 (±0.01 eV)**

CN(C)[C@@H]1C(=O)NC(=O)[C@@H]1CO: 0.064
CN(C)[C@@H]1C(=O)NC(=O)[C@H]1CO: 0.000

**C6H5N5OS (±0.02 eV)**

c1cnc(SCc2conn2)nn1: 2.659
O=C(Cc1nc[nH]n1)c1ncsn1: 0.000

**C11H21NO3 (±0.03 eV)**

CN(CCO)[C@@H]1COC[C@@H]2COCC[C@H]21: 1.311
CCO[C@@]1(CC)CCCNC[C@H]1C(=O)O: 0.089
CC(=O)N[C@@H](O)C[C@H]1CCCCOCC1: 0.000

**C7H10O3S (±0.009 eV)**

O=C(C[C@@H]1CO1)SC[C@@H]1CO1: 0.000
O=C(C[C@@H]1CO1)SC[C@H]1CO1: 0.000